Effects of one substituent, calculated (gas phase, 298.15 K, ±2 kJ/mol)

Bond dissociation enthalpy

substituent: molecule | product | bond dissociation enthalpy (kJ/mol)
carboxy: Cc1cccc(C(=O)O)c1 | Cc1c[c]cc(C(=O)O)c1 + [H] | 472.2
cyano: Cc1cccc(C#N)c1 | Cc1c[c]cc(C#N)c1 + [H] | 473.7
ethyl: CCc1cccc(C)c1 | CCc1c[c]cc(C)c1 + [H] | 469.9
formyl: Cc1cccc(C=O)c1 | Cc1c[c]cc(C=O)c1 + [H] | 471.5
acetamido: CC(=O)Nc1cccc(C)c1 | CC(=O)Nc1c[c]cc(C)c1 + [H] | 471.2
tert-butyl: Cc1cccc(C(C)(C)C)c1 | Cc1c[c]cc(C(C)(C)C)c1 + [H] | 469.3
methylsulfonyl: Cc1cccc(S(C)(=O)=O)c1 | Cc1c[c]cc(S(C)(=O)=O)c1 + [H] | 472.8
chloro: Cc1cccc(Cl)c1 | Cc1c[c]cc(Cl)c1 + [H] | 471.6
hydroxymethyl: Cc1cccc(CO)c1 | Cc1c[c]cc(CO)c1 + [H] | 470.6
methylthio: CSc1cccc(C)c1 | CSc1c[c]cc(C)c1 + [H] | 465.8
phenyl: Cc1cccc(-c2ccccc2)c1 | Cc1c[c]cc(-c2ccccc2)c1 + [H] | 470.6
fluoro: Cc1cccc(F)c1 | Cc1c[c]cc(F)c1 + [H] | 472.1

ethynyl: C#CCNC(=O)c1cccc(OC)c1 | C#CCNC(=O)c1[c]c(OC)ccc1 + [H] | 468.1
methyl: CCNC(=O)c1cccc(OC)c1 | CCNC(=O)c1[c]c(OC)ccc1 + [H] | 467.6
nitro: COc1cccc(C(=O)NC[N+](=O)[O-])c1 | COc1[c]c(C(=O)NC[N+](=O)[O-])ccc1 + [H] | 469.6
ethyl: CCCNC(=O)c1cccc(OC)c1 | CCCNC(=O)c1[c]c(OC)ccc1 + [H] | 467.6
mercapto: COc1cccc(C(=O)NCS)c1 | COc1[c]c(C(=O)NCS)ccc1 + [H] | 476.5
hydroxymethyl: COc1cccc(C(=O)NCCO)c1 | COc1[c]c(C(=O)NCCO)ccc1 + [H] | 464.3
acetoxy: COc1cccc(C(=O)NCOC(C)=O)c1 | COc1[c]c(C(=O)NCOC(C)=O)ccc1 + [H] | 467.3
aminomethyl: COc1cccc(C(=O)NCCN)c1 | COc1[c]c(C(=O)NCCN)ccc1 + [H] | 473.7
methylsulfonyl: COc1cccc(C(=O)NCS(C)(=O)=O)c1 | COc1[c]c(C(=O)NCS(C)(=O)=O)ccc1 + [H] | 467.6
bromo: COc1cccc(C(=O)NCBr)c1 | COc1[c]c(C(=O)NCBr)ccc1 + [H] | 474.7
methylthio: COc1cccc(C(=O)NCSC)c1 | COc1[c]c(C(=O)NCSC)ccc1 + [H] | 467.5
acetamido: COc1cccc(C(=O)NCNC(C)=O)c1 | COc1[c]c(C(=O)NCNC(C)=O)ccc1 + [H] | 480.3

Exchange of chlorine for hydroxyl with O

substituent: molecule | product | reaction enthalpy (kJ/mol)
amino: CC(Cl)CN | CC(O)CN + Cl | 15.4
aminomethyl: CC(Cl)CCN | CC(O)CCN + Cl | 12.7
hydroxy: CC(Cl)CO | CC(O)CO + Cl | 21.2
H: CC(C)Cl | CC(C)O + Cl | 23.2
methylsulfonyl: CC(Cl)CS(C)(=O)=O | CC(O)CS(C)(=O)=O + Cl | 8.3
2-oxopropyl: CC(=O)CCC(C)Cl | CC(=O)CCC(C)O + Cl | 24.5
2-furyl: CC(Cl)Cc1ccco1 | CC(O)Cc1ccco1 + Cl | 17.0
fluoromethyl: CC(Cl)CCF | CC(O)CCF + Cl | 21.4
propynyl: CC#CCC(C)Cl | CC#CCC(C)O + Cl | 16.3
benzyl: CC(Cl)CCc1ccccc1 | CC(O)CCc1ccccc1 + Cl | 25.0
allyl: C=CCCC(C)Cl | C=CCCC(C)O + Cl | 24.7
methoxycarbonyl: COC(=O)CC(C)Cl | COC(=O)CC(C)O + Cl | 10.0